## Calculated heats of reaction (gas phase, 298.15 K, ±0.6 kcal/mol)

{"reaction": "CP(C)C1CCC(O)C1 + ClCl (chlorine) -> CP(C)C1CCC(O)C1Cl + Cl (hydrogen chloride)", "type": "chlorination of a saturated carbon", "heat_of_reaction_kcal_per_mol": -32.1}
{"reaction": "CP(C)C1CCC(O)C1 -> CP(C)C1CCC(=O)C1 + [H][H] (hydrogen)", "type": "loss of hydrogen from the alcohol", "heat_of_reaction_kcal_per_mol": 12.0}
{"reaction": "CP(C)C1CCC(O)C1 + ClCl (chlorine) -> CP(C)C1CCC(O)(Cl)C1 + Cl (hydrogen chloride)", "type": "chlorination of a saturated carbon", "heat_of_reaction_kcal_per_mol": -35.6}
{"reaction": "CP(C)C1CCC(O)C1 -> CP(C)C1C=CCC1 + O (water)", "type": "loss of water", "heat_of_reaction_kcal_per_mol": 8.9}